Computed isomers (gas phase, 298.15 K)

C5H5BFNO2 (±0.5 kcal/mol):

isomer,relative enthalpy (kcal/mol)
OB(O)c1cccnc1F,0.0
OB(O)c1cccc(F)n1,0.3
OB(O)c1ccc(F)cn1,6.7
OB(O)c1ccncc1F,13.2

C14H20N4O2 (±0.3 kcal/mol):

isomer,relative enthalpy (kcal/mol)
CCc1cc(NC[C@@H]2CCO[C@@H]3C[C@]23/C=N\O)ncn1,0.0
CCc1cc(NC[C@@H]2CCO[C@@H]3C[C@]23/C=N/O)ncn1,1.7
CCc1cc(NC[C@@H]2CCO[C@H]3C[C@@]23/C=N/O)ncn1,3.0
CCc1cc(NC[C@@H]2CCO[C@@H]3C[C@@]23/C=N/O)ncn1,34.6

C6H9NO4 (±0.2 kcal/mol):

isomer,relative enthalpy (kcal/mol)
COC(=O)C/C(O)=C/C(N)=O,0.0
COC(=O)C/C(O)=C\C(N)=O,5.6